Tautomers (calculated, gas phase, 298.15 K, ±2 kJ/mol)

tautomer A	tautomer B	ΔH (A to B) (kJ/mol)	ΔG (A to B) (kJ/mol)	B at equilibrium (%)
CC(C)CNC(=O)C(CN)C(=O)O	CC(C)CN=C(O)C(CN)=C(O)O	99.9	101.5	<1
CC(C)CNC(=O)C(CN)C(=O)O	CC(C)CNC(=O)C(CN)=C(O)O	37.6	39.8	<1
CC(C)CNC(=O)C(CN)C(=O)O	CC(C)CNC(O)=C(CN)C(=O)O	35.6	37.1	<1
CC(C)CNC(=O)C(CN)C(=O)O	CC(C)CN=C(O)C(CN)C(=O)O	59.4	58.9	<1